## Calculated tautomeric equilibria (gas phase, 298.15 K, machine-learned potential, ±0.016 eV)

tautomer A: tautomer B | ΔH (A to B) (eV) | ΔG (A to B) (eV)
ONCc1nnn[nH]1: ONCc1nn[nH]n1 | 0.038 | 0.025
CCC=C(O)OCF: CCCC(=O)OCF | -1.084 | -1.076
OC1=C(Cl)CC(F)O1: O=C1OC(F)CC1Cl | -0.942 | -0.931